**Computed conformers of C[Si](C)(C)[C@@H]1CC[C@H](O)c2ccc([C@@H](O)c3ncccn3)cc21 (isolated molecules, atoms numbered as in the SMILES, hydrogens last, ±0.4 kJ/mol)**

conformer	shape	energy above the lowest (kJ/mol)
1	C1-Si2-C5-C6 73°; C7-C8-O9-H39 -163°; C12-C13-C14-O15 150°; C13-C14-O15-H43 103°; C13-C14-C16-N17 76°; hydrogen bond O15-H···N21 2.02 Å	0.00
2	C1-Si2-C5-C6 72°; C7-C8-O9-H39 -164°; C12-C13-C14-O15 158°; C13-C14-O15-H43 100°; C13-C14-C16-N17 79°; hydrogen bond O15-H···N21 2.03 Å	0.12
3	C1-Si2-C5-C6 90°; C7-C8-O9-H39 -72°; C12-C13-C14-O15 148°; C13-C14-O15-H43 103°; C13-C14-C16-N17 75°; hydrogen bond O15-H···N21 2.02 Å	0.61
4	C1-Si2-C5-C6 -154°; C7-C8-O9-H39 -71°; C12-C13-C14-O15 152°; C13-C14-O15-H43 102°; C13-C14-C16-N17 77°; hydrogen bond O15-H···N21 2.02 Å	0.63
5	C1-Si2-C5-C6 -167°; C7-C8-O9-H39 -163°; C12-C13-C14-O15 -16°; C13-C14-O15-H43 103°; C13-C14-C16-N17 76°; hydrogen bond O15-H···N21 2.02 Å	2.48